## Computed conformers (isolated molecules, atoms numbered as in the SMILES, hydrogens last, ±0.1 kcal/mol)

### C=C(C)CC(=O)O/N=C\C(=O)OC

conformer: shape | energy above the lowest (kcal/mol)
1: C1-C2-C4-C5 124°; C2-C4-C5-O6 135°; C4-C5-O7-N8 -178°; C5-O7-N8-C9 -159°; N8-C9-C10-O11 92° | 0.00
2: C1-C2-C4-C5 115°; C2-C4-C5-O6 -5°; C4-C5-O7-N8 179°; C5-O7-N8-C9 -178°; N8-C9-C10-O11 103° | 0.41
3: C1-C2-C4-C5 116°; C2-C4-C5-O6 99°; C4-C5-O7-N8 177°; C5-O7-N8-C9 -176°; N8-C9-C10-O11 108° | 0.45
4: C1-C2-C4-C5 -114°; C2-C4-C5-O6 3°; C4-C5-O7-N8 -179°; C5-O7-N8-C9 180°; N8-C9-C10-O11 63° | 0.62

### C=CCC(=O)O/N=C\c1ccc(OC)cc1

1: C1-C2-C3-C4 128°; C2-C3-C4-O5 4°; C3-C4-O6-N7 -1°; C4-O6-N7-C8 178°; N7-C8-C9-C10 1° | 0.00
2: C1-C2-C3-C4 128°; C2-C3-C4-O5 4°; C3-C4-O6-N7 -1°; C4-O6-N7-C8 178°; N7-C8-C9-C10 2° | 0.21
3: C1-C2-C3-C4 111°; C2-C3-C4-O5 -104°; C3-C4-O6-N7 2°; C4-O6-N7-C8 178°; N7-C8-C9-C10 1° | 0.33
4: C1-C2-C3-C4 120°; C2-C3-C4-O5 112°; C3-C4-O6-N7 -178°; C4-O6-N7-C8 -176°; N7-C8-C9-C10 13° | 1.15

### NC(=O)c1ccc(-c2ccccc2)nc1

1: H16-N1-C2-O3 9°; N1-C2-C4-C5 163°; C6-C7-C8-C9 -26° | 0.00
2: H16-N1-C2-O3 159°; N1-C2-C4-C5 -20°; C6-C7-C8-C9 -156° | 0.80

### CO[C@@](O)(C[N+](=O)[O-])[C@@H]1CO1

1: C1-O2-C3-O4 -54°; O2-C3-O4-H15 -82°; O2-C3-C5-N6 50°; C3-C5-N6-O7 72°; O2-C3-C9-C10 162°; hydrogen bond O4-H···O11 2.03 Å | 0.00
2: C1-O2-C3-O4 62°; O2-C3-O4-H15 -97°; O2-C3-C5-N6 55°; C3-C5-N6-O7 61°; O2-C3-C9-C10 168°; hydrogen bond O4-H···O11 1.99 Å | 0.59
3: C1-O2-C3-O4 59°; O2-C3-O4-H15 -94°; O2-C3-C5-N6 176°; C3-C5-N6-O7 95°; O2-C3-C9-C10 163°; hydrogen bond O4-H···O11 2.05 Å | 0.95
4: C1-O2-C3-O4 59°; O2-C3-O4-H15 70°; O2-C3-C5-N6 -53°; C3-C5-N6-O7 127°; O2-C3-C9-C10 -54°; hydrogen bond O4-H···O8 1.96 Å | 1.31
5: C1-O2-C3-O4 -53°; O2-C3-O4-H15 -80°; O2-C3-C5-N6 171°; C3-C5-N6-O7 92°; O2-C3-C9-C10 158°; hydrogen bond O4-H···O11 2.07 Å | 1.53

### COCN(C=O)CC=O

1: C1-O2-C3-N4 69°; O2-C3-N4-C5 -113°; C3-N4-C5-O6 -179°; C3-N4-C7-C8 78°; N4-C7-C8-O9 -2° | 0.00
2: C1-O2-C3-N4 -75°; O2-C3-N4-C5 104°; C3-N4-C5-O6 -173°; C3-N4-C7-C8 80°; N4-C7-C8-O9 -152° | 1.05
3: C1-O2-C3-N4 -68°; O2-C3-N4-C5 107°; C3-N4-C5-O6 -177°; C3-N4-C7-C8 -86°; N4-C7-C8-O9 147° | 1.41
4: C1-O2-C3-N4 -171°; O2-C3-N4-C5 -97°; C3-N4-C5-O6 171°; C3-N4-C7-C8 -75°; N4-C7-C8-O9 150° | 1.57
5: C1-O2-C3-N4 -174°; O2-C3-N4-C5 -96°; C3-N4-C5-O6 175°; C3-N4-C7-C8 85°; N4-C7-C8-O9 -138° | 2.55

18
COCN(C=O)CC=O conformer 1, 0.00 kcal/mol
C 0.279 2.346 0.799
O -0.183 1.171 1.438
C -0.930 0.348 0.583
N -0.128 -0.264 -0.442
C -0.278 0.049 -1.758
O 0.354 -0.451 -2.664
C 0.823 -1.274 -0.065
C 0.185 -2.616 0.205
O -1.001 -2.820 0.159
H 0.952 2.115 -0.029
H -0.561 2.936 0.420
H 0.815 2.922 1.546
H -1.370 -0.420 1.214
H -1.724 0.913 0.087
H -1.041 0.823 -1.918
H 1.367 -0.963 0.831
H 1.546 -1.393 -0.873
H 0.894 -3.421 0.466

18
COCN(C=O)CC=O conformer 2, 1.05 kcal/mol
C 2.004 -0.847 -0.089
O 0.966 -0.871 -1.052
C 0.377 0.385 -1.252
N -0.491 0.781 -0.177
C -0.109 1.709 0.746
O -0.744 1.997 1.737
C -1.714 0.036 0.032
C -1.492 -1.260 0.783
O -2.203 -2.222 0.653
H 2.801 -0.166 -0.398
H 2.397 -1.857 -0.024
H 1.638 -0.543 0.894
H -0.203 0.294 -2.168
H 1.139 1.161 -1.373
H 0.846 2.189 0.488
H -2.190 -0.184 -0.922
H -2.381 0.654 0.634
H -0.642 -1.257 1.489

18
COCN(C=O)CC=O conformer 3, 1.41 kcal/mol
C 1.031 1.065 -1.981
O 0.735 1.584 -0.698
C 0.938 0.651 0.325
N 0.003 -0.443 0.292
C 0.379 -1.690 -0.110
O -0.370 -2.638 -0.208
C -1.390 -0.174 0.576
C -1.667 -0.225 2.063
O -2.482 0.472 2.611
H 2.062 0.702 -2.025
H 0.909 1.881 -2.686
H 0.355 0.252 -2.252
H 0.823 1.207 1.253
H 1.946 0.226 0.275
H 1.454 -1.752 -0.335
H -1.985 -0.953 0.098
H -1.677 0.798 0.180
H -1.065 -0.963 2.623

18
COCN(C=O)CC=O conformer 4, 1.57 kcal/mol
C -2.554 -0.488 -0.061
O -1.151 -0.545 -0.230
C -0.472 -0.053 0.902
N 0.914 0.055 0.600
C 1.783 -0.935 0.961
O 2.940 -0.994 0.609
C 1.331 1.047 -0.366
C 1.017 0.644 -1.793
O 0.780 1.447 -2.658
H -3.000 -0.862 -0.976
H -2.875 -1.110 0.779
H -2.886 0.539 0.110
H -0.868 0.934 1.165
H -0.600 -0.726 1.755
H 1.323 -1.671 1.635
H 0.859 2.004 -0.152
H 2.413 1.154 -0.284
H 1.047 -0.440 -1.994

### NC[C@@H](O)CC(=O)CC1CCC1

1: H13-N1-C2-C3 -178°; N1-C2-C3-O4 -69°; C2-C3-O4-H18 100°; C2-C3-C5-C6 -72°; C3-C5-C6-O7 -52°; hydrogen bond O4-H···O7 1.87 Å | 0.00
2: H13-N1-C2-C3 80°; N1-C2-C3-O4 53°; C2-C3-O4-H18 -37°; C2-C3-C5-C6 -65°; C3-C5-C6-O7 80°; hydrogen bond O4-H···N1 2.14 Å | 0.28
3: H13-N1-C2-C3 167°; N1-C2-C3-O4 173°; C2-C3-O4-H18 -178°; C2-C3-C5-C6 178°; C3-C5-C6-O7 13°; hydrogen bond O4-H···O7 2.07 Å | 0.44
4: H13-N1-C2-C3 81°; N1-C2-C3-O4 53°; C2-C3-O4-H18 -38°; C2-C3-C5-C6 -65°; C3-C5-C6-O7 82°; hydrogen bond O4-H···N1 2.14 Å | 1.09
5: H13-N1-C2-C3 -172°; N1-C2-C3-O4 61°; C2-C3-O4-H18 72°; C2-C3-C5-C6 -67°; C3-C5-C6-O7 -18°; hydrogen bond O4-H···O7 2.01 Å | 1.24